**Computed conformers of C#Cc1ccc2c(c1C=O)[C@H](OC)[C@@H](O)CN2 (isolated molecules, atoms numbered as in the SMILES, hydrogens last, ±0.1 kcal/mol)**

| conformer | shape | ΔE (kcal/mol) |
| --- | --- | --- |
| 1 | C7-C8-C9-O10 -5°; C7-C11-O12-C13 152°; C11-C14-O15-H27 85° | 0.00 |
| 2 | C7-C8-C9-O10 154°; C7-C11-O12-C13 154°; C11-C14-O15-H27 86° | 3.16 |
| 3 | C7-C8-C9-O10 -41°; C7-C11-O12-C13 150°; C11-C14-O15-H27 -168° | 3.44 |
| 4 | C7-C8-C9-O10 -43°; C7-C11-O12-C13 142°; C11-C14-O15-H27 -75° | 3.81 |